Computed bond lengths and angles of C[Si](C)(C)C1(S)CCCCC1 (isolated molecules, atoms numbered as in the SMILES, hydrogens last):

| bond | length (Å) |
| --- | --- |
| C1-Si2 | 1.871 |
| Si2-C3 | 1.866 |
| Si2-C4 | 1.874 |
| Si2-C5 | 1.900 |
| C5-S6 | 1.842 |
| C5-C7 | 1.540 |
| C7-C8 | 1.528 |
| C8-C9 | 1.524 |
| C9-C10 | 1.524 |
| C10-C11 | 1.526 |
| C11-C5 | 1.537 |

| angle | value (degrees) |
| --- | --- |
| C1-Si2-C3 | 110.1 |
| C1-Si2-C4 | 108.3 |
| C1-Si2-C5 | 110.2 |
| C3-Si2-C4 | 109.2 |
| C3-Si2-C5 | 110.1 |
| C4-Si2-C5 | 109.1 |
| Si2-C5-S6 | 107.9 |
| Si2-C5-C7 | 110.2 |
| Si2-C5-C11 | 111.8 |
| S6-C5-C7 | 106.1 |
| S6-C5-C11 | 111.0 |
| C7-C5-C11 | 109.6 |
| C5-C7-C8 | 113.4 |
| C7-C8-C9 | 111.1 |